**Bond lengths and angles, computed (isolated molecules, atoms numbered as in the SMILES, hydrogens last)**

**COC[C@H]1C(=O)NC(=O)[C@@H]1c1ccc(N)cc1**

{"bond": "C1-O2", "length_angstrom": 1.410}
{"bond": "O2-C3", "length_angstrom": 1.410}
{"bond": "C3-C4", "length_angstrom": 1.510}
{"bond": "C4-C5", "length_angstrom": 1.521}
{"bond": "C5=O6", "length_angstrom": 1.204}
{"bond": "C5-N7", "length_angstrom": 1.382}
{"bond": "N7-C8", "length_angstrom": 1.388}
{"bond": "C8=O9", "length_angstrom": 1.203}
{"bond": "C8-C10", "length_angstrom": 1.525}
{"bond": "C10-C11", "length_angstrom": 1.500}
{"bond": "C11:C12", "length_angstrom": 1.395}
{"bond": "C12:C13", "length_angstrom": 1.386}
{"bond": "C13:C14", "length_angstrom": 1.398}
{"bond": "C14-N15", "length_angstrom": 1.396}
{"bond": "C14:C16", "length_angstrom": 1.394}
{"bond": "C16:C17", "length_angstrom": 1.389}
{"bond": "C10-C4", "length_angstrom": 1.538}
{"bond": "C17:C11", "length_angstrom": 1.391}

{"angle": "C1-O2-C3", "value_degrees": 111.6}
{"angle": "O2-C3-C4", "value_degrees": 108.0}
{"angle": "C3-C4-C5", "value_degrees": 111.7}
{"angle": "C3-C4-C10", "value_degrees": 115.2}
{"angle": "C5-C4-C10", "value_degrees": 104.9}
{"angle": "C4-C5-O6", "value_degrees": 127.5}
{"angle": "C4-C5-N7", "value_degrees": 107.0}
{"angle": "O6-C5-N7", "value_degrees": 125.5}
{"angle": "C5-N7-C8", "value_degrees": 114.6}
{"angle": "N7-C8-O9", "value_degrees": 124.8}
{"angle": "N7-C8-C10", "value_degrees": 107.1}
{"angle": "O9-C8-C10", "value_degrees": 128.1}
{"angle": "C8-C10-C11", "value_degrees": 114.3}
{"angle": "C8-C10-C4", "value_degrees": 104.0}

**C[Si](C)(C)c1ccnc(O)c1**

{"bond": "C1-Si2", "length_angstrom": 1.865}
{"bond": "Si2-C3", "length_angstrom": 1.866}
{"bond": "Si2-C4", "length_angstrom": 1.866}
{"bond": "Si2-C5", "length_angstrom": 1.880}
{"bond": "C5:C6", "length_angstrom": 1.407}
{"bond": "C6:C7", "length_angstrom": 1.381}
{"bond": "C7:N8", "length_angstrom": 1.342}
{"bond": "N8:C9", "length_angstrom": 1.320}
{"bond": "C9-O10", "length_angstrom": 1.350}
{"bond": "C9:C11", "length_angstrom": 1.399}
{"bond": "C11:C5", "length_angstrom": 1.388}

{"angle": "C1-Si2-C3", "value_degrees": 110.5}
{"angle": "C1-Si2-C4", "value_degrees": 110.5}
{"angle": "C1-Si2-C5", "value_degrees": 109.3}
{"angle": "C3-Si2-C4", "value_degrees": 109.9}
{"angle": "C3-Si2-C5", "value_degrees": 108.4}
{"angle": "C4-Si2-C5", "value_degrees": 108.3}
{"angle": "Si2-C5-C6", "value_degrees": 120.8}
{"angle": "Si2-C5-C11", "value_degrees": 122.2}
{"angle": "C6-C5-C11", "value_degrees": 117.0}
{"angle": "C5-C6-C7", "value_degrees": 119.6}
{"angle": "C6-C7-N8", "value_degrees": 123.4}
{"angle": "C7-N8-C9", "value_degrees": 116.9}
{"angle": "N8-C9-O10", "value_degrees": 117.4}
{"angle": "N8-C9-C11", "value_degrees": 124.4}

**NC[C@H]1C[N@]1CSc1cc(B(O)O)no1**

{"bond": "N1-C2", "length_angstrom": 1.457}
{"bond": "C2-C3", "length_angstrom": 1.498}
{"bond": "C3-C4", "length_angstrom": 1.481}
{"bond": "C4-N5", "length_angstrom": 1.469}
{"bond": "N5-C6", "length_angstrom": 1.443}
{"bond": "C6-S7", "length_angstrom": 1.816}
{"bond": "S7-C8", "length_angstrom": 1.740}
{"bond": "C8:C9", "length_angstrom": 1.357}
{"bond": "C9:C10", "length_angstrom": 1.422}
{"bond": "C10-B11", "length_angstrom": 1.566}
{"bond": "B11-O12", "length_angstrom": 1.355}
{"bond": "B11-O13", "length_angstrom": 1.357}
{"bond": "C10:N14", "length_angstrom": 1.317}
{"bond": "N14:O15", "length_angstrom": 1.381}
{"bond": "N5-C3", "length_angstrom": 1.463}
{"bond": "O15:C8", "length_angstrom": 1.356}

{"angle": "N1-C2-C3", "value_degrees": 109.4}
{"angle": "C2-C3-C4", "value_degrees": 121.4}
{"angle": "C2-C3-N5", "value_degrees": 115.7}
{"angle": "C4-C3-N5", "value_degrees": 59.9}
{"angle": "C3-C4-N5", "value_degrees": 59.4}
{"angle": "C4-N5-C6", "value_degrees": 113.7}
{"angle": "C4-N5-C3", "value_degrees": 60.7}
{"angle": "C6-N5-C3", "value_degrees": 115.3}
{"angle": "N5-C6-S7", "value_degrees": 111.9}
{"angle": "C6-S7-C8", "value_degrees": 99.1}
{"angle": "S7-C8-C9", "value_degrees": 133.1}
{"angle": "S7-C8-O15", "value_degrees": 117.2}
{"angle": "C9-C8-O15", "value_degrees": 109.6}
{"angle": "C8-C9-C10", "value_degrees": 104.4}

**NC[C@H]1C[N@@]1CSc1cc(B(O)O)no1**

{"bond": "N1-C2", "length_angstrom": 1.460}
{"bond": "C2-C3", "length_angstrom": 1.503}
{"bond": "C3-C4", "length_angstrom": 1.482}
{"bond": "C4-N5", "length_angstrom": 1.462}
{"bond": "N5-C6", "length_angstrom": 1.448}
{"bond": "C6-S7", "length_angstrom": 1.822}
{"bond": "S7-C8", "length_angstrom": 1.739}
{"bond": "C8:C9", "length_angstrom": 1.359}
{"bond": "C9:C10", "length_angstrom": 1.420}
{"bond": "C10-B11", "length_angstrom": 1.565}
{"bond": "B11-O12", "length_angstrom": 1.358}
{"bond": "B11-O13", "length_angstrom": 1.357}
{"bond": "C10:N14", "length_angstrom": 1.320}
{"bond": "N14:O15", "length_angstrom": 1.377}
{"bond": "N5-C3", "length_angstrom": 1.466}
{"bond": "O15:C8", "length_angstrom": 1.353}

{"angle": "N1-C2-C3", "value_degrees": 110.6}
{"angle": "C2-C3-C4", "value_degrees": 119.3}
{"angle": "C2-C3-N5", "value_degrees": 122.5}
{"angle": "C4-C3-N5", "value_degrees": 59.5}
{"angle": "C3-C4-N5", "value_degrees": 59.7}
{"angle": "C4-N5-C6", "value_degrees": 117.3}
{"angle": "C4-N5-C3", "value_degrees": 60.8}
{"angle": "C6-N5-C3", "value_degrees": 119.2}
{"angle": "N5-C6-S7", "value_degrees": 111.5}
{"angle": "C6-S7-C8", "value_degrees": 99.5}
{"angle": "S7-C8-C9", "value_degrees": 132.1}
{"angle": "S7-C8-O15", "value_degrees": 118.1}
{"angle": "C9-C8-O15", "value_degrees": 109.8}
{"angle": "C8-C9-C10", "value_degrees": 104.2}

**CC[C@H]1C[C@](/C=N/c2nnno2)(OC(=O)c2nnnn2C)[C@H]1NN**

{"bond": "C1-C2", "length_angstrom": 1.524}
{"bond": "C2-C3", "length_angstrom": 1.513}
{"bond": "C3-C4", "length_angstrom": 1.542}
{"bond": "C4-C5", "length_angstrom": 1.544}
{"bond": "C5-C6", "length_angstrom": 1.483}
{"bond": "C6=N7", "length_angstrom": 1.277}
{"bond": "N7-C8", "length_angstrom": 1.374}
{"bond": "C8:N9", "length_angstrom": 1.304}
{"bond": "N9:N10", "length_angstrom": 1.371}
{"bond": "N10:N11", "length_angstrom": 1.249}
{"bond": "N11:O12", "length_angstrom": 1.427}
{"bond": "C5-O13", "length_angstrom": 1.427}
{"bond": "O13-C14", "length_angstrom": 1.333}
{"bond": "C14=O15", "length_angstrom": 1.205}
{"bond": "C14-C16", "length_angstrom": 1.476}
{"bond": "C16:N17", "length_angstrom": 1.318}
{"bond": "N17:N18", "length_angstrom": 1.348}
{"bond": "N18:N19", "length_angstrom": 1.298}
{"bond": "N19:N20", "length_angstrom": 1.336}
{"bond": "N20-C21", "length_angstrom": 1.453}
{"bond": "C5-C22", "length_angstrom": 1.564}
{"bond": "C22-N23", "length_angstrom": 1.445}
{"bond": "N23-N24", "length_angstrom": 1.426}
{"bond": "C22-C3", "length_angstrom": 1.554}
{"bond": "O12:C8", "length_angstrom": 1.320}
{"bond": "N20:C16", "length_angstrom": 1.343}

{"angle": "C1-C2-C3", "value_degrees": 112.5}
{"angle": "C2-C3-C4", "value_degrees": 119.3}
{"angle": "C2-C3-C22", "value_degrees": 119.8}
{"angle": "C4-C3-C22", "value_degrees": 88.5}
{"angle": "C3-C4-C5", "value_degrees": 89.1}
{"angle": "C4-C5-C6", "value_degrees": 119.6}
{"angle": "C4-C5-O13", "value_degrees": 113.0}
{"angle": "C4-C5-C22", "value_degrees": 88.0}
{"angle": "C6-C5-O13", "value_degrees": 112.0}
{"angle": "C6-C5-C22", "value_degrees": 115.0}
{"angle": "O13-C5-C22", "value_degrees": 106.3}
{"angle": "C5-C6-N7", "value_degrees": 121.9}
{"angle": "C6-N7-C8", "value_degrees": 115.1}
{"angle": "N7-C8-N9", "value_degrees": 127.7}

**CC[C@H]1C[C@@](/C=N/c2nnno2)(OC(=O)c2nnnn2C)[C@@H]1NN**

{"bond": "C1-C2", "length_angstrom": 1.522}
{"bond": "C2-C3", "length_angstrom": 1.514}
{"bond": "C3-C4", "length_angstrom": 1.545}
{"bond": "C4-C5", "length_angstrom": 1.539}
{"bond": "C5-C6", "length_angstrom": 1.476}
{"bond": "C6=N7", "length_angstrom": 1.280}
{"bond": "N7-C8", "length_angstrom": 1.371}
{"bond": "C8:N9", "length_angstrom": 1.305}
{"bond": "N9:N10", "length_angstrom": 1.372}
{"bond": "N10:N11", "length_angstrom": 1.248}
{"bond": "N11:O12", "length_angstrom": 1.431}
{"bond": "C5-O13", "length_angstrom": 1.434}
{"bond": "O13-C14", "length_angstrom": 1.328}
{"bond": "C14=O15", "length_angstrom": 1.209}
{"bond": "C14-C16", "length_angstrom": 1.475}
{"bond": "C16:N17", "length_angstrom": 1.319}
{"bond": "N17:N18", "length_angstrom": 1.347}
{"bond": "N18:N19", "length_angstrom": 1.298}
{"bond": "N19:N20", "length_angstrom": 1.336}
{"bond": "N20-C21", "length_angstrom": 1.453}
{"bond": "C5-C22", "length_angstrom": 1.578}
{"bond": "C22-N23", "length_angstrom": 1.433}
{"bond": "N23-N24", "length_angstrom": 1.436}
{"bond": "C22-C3", "length_angstrom": 1.540}
{"bond": "O12:C8", "length_angstrom": 1.319}
{"bond": "N20:C16", "length_angstrom": 1.344}

{"angle": "C1-C2-C3", "value_degrees": 112.1}
{"angle": "C2-C3-C4", "value_degrees": 118.2}
{"angle": "C2-C3-C22", "value_degrees": 117.2}
{"angle": "C4-C3-C22", "value_degrees": 89.5}
{"angle": "C3-C4-C5", "value_degrees": 90.6}
{"angle": "C4-C5-C6", "value_degrees": 117.7}
{"angle": "C4-C5-O13", "value_degrees": 115.6}
{"angle": "C4-C5-C22", "value_degrees": 88.4}
{"angle": "C6-C5-O13", "value_degrees": 110.8}
{"angle": "C6-C5-C22", "value_degrees": 112.0}
{"angle": "O13-C5-C22", "value_degrees": 110.4}
{"angle": "C5-C6-N7", "value_degrees": 119.5}
{"angle": "C6-N7-C8", "value_degrees": 115.7}
{"angle": "N7-C8-N9", "value_degrees": 126.9}